Reaction enthalpies from bond strengths, computed (gas phase, 298.15 K, bond dissociation enthalpies in kJ/mol, from a machine-learned potential, ±2 kJ/mol)

COc1nccc(C#N)n1 + Cl (hydrogen chloride) → N#Cc1ccnc(Cl)n1 + CO (methanol): ΔH 59.3 kJ/mol
  broken: C-O in COc1nccc(C#N)n1 456.3, Cl-H in Cl (hydrogen chloride) 431.1
  formed: C-Cl in N#Cc1ccnc(Cl)n1 390.0, O-H in CO (methanol) 438.1